# Calculated proton affinities of COCC(O)CC(=O)O (isolated molecules, 298.15 K, from a machine-learned potential, ±2 kJ/mol)

ion formed: atom | proton affinity (kJ/mol)
- C[OH+]CC(O)CC(=O)O: O | 882
- COCC(O)CC(O)=[OH+]: O | 879
- COCC([OH2+])CC(=O)O: O | 869